Relaxed molecules: computed positions (Å); atoms in the order of the SMILES, hydrogens last

C=C/C=C(/CF)C(=O)C#CC:

Bonds of each atom but hydrogen, with their lengths:
C1: C2 1.341, H12 1.081, H13 1.081
C2: C1 1.341, C3 1.449, H14 1.078
C3: C2 1.449, C4 1.350, H15 1.085
C4: C3 1.350, C5 1.506, C7 1.478
C5: C4 1.506, F6 1.383, H16 1.088, H17 1.090
F6: C5 1.383
C7: C4 1.478, O8 1.224, C9 1.449
O8: C7 1.224
C9: C7 1.449, C10 1.208
C10: C9 1.208, C11 1.456
C11: C10 1.456, H18 1.089, H19 1.089, H20 1.088

Double bonds: C1=C2, C3=C4, C7=O8
Triple bond: C9#C10

Angles: C1–C2–C3 121°, C2–C3–C4 130°, C3–C4–C5 120°, C3–C4–C7 129°, C5–C4–C7 111°, C4–C5–F6 111°, C4–C7–O8 119°, C4–C7–C9 122°, O8–C7–C9 119°, C7–C9–C10 174°, C9–C10–C11 179°

| atom | x (Å) | y (Å) | z (Å) |
| --- | --- | --- | --- |
| C1 | -1.316 | -1.929 | -1.861 |
| C2 | -0.723 | -1.056 | -1.034 |
| C3 | 0.006 | 0.080 | -1.562 |
| C4 | 0.653 | 1.074 | -0.918 |
| C5 | 1.337 | 2.164 | -1.701 |
| F6 | 1.199 | 1.957 | -3.061 |
| C7 | 0.804 | 1.283 | 0.537 |
| O8 | 1.410 | 2.270 | 0.932 |
| C9 | 0.261 | 0.354 | 1.508 |
| C10 | -0.142 | -0.351 | 2.402 |
| C11 | -0.634 | -1.214 | 3.467 |
| H12 | -1.864 | -2.780 | -1.482 |
| H13 | -1.263 | -1.806 | -2.934 |
| H14 | -0.788 | -1.197 | 0.033 |
| H15 | 0.026 | 0.139 | -2.645 |
| H16 | 0.910 | 3.136 | -1.461 |
| H17 | 2.401 | 2.193 | -1.468 |
| H18 | -1.336 | -1.950 | 3.078 |
| H19 | 0.195 | -1.741 | 3.936 |
| H20 | -1.138 | -0.624 | 4.230 |

CC(C)[SiH2]CC1CC1:

Bonds of each atom but hydrogen, with their lengths:
C1: C2 1.530, H9 1.092, H10 1.092, H11 1.090
C2: C1 1.530, C3 1.530, Si4 1.877, H12 1.095
C3: C2 1.530, H13 1.091, H14 1.091, H15 1.090
Si4: C2 1.877, C5 1.876, H16 1.483, H17 1.484
C5: Si4 1.876, C6 1.511, H18 1.095, H19 1.094
C6: C5 1.511, C7 1.503, C8 1.503, H20 1.083
C7: C6 1.503, C8 1.506, H21 1.081, H22 1.080
C8: C6 1.503, C7 1.506, H23 1.079, H24 1.080

Angles: C1–C2–C3 110°, C1–C2–Si4 111°, C3–C2–Si4 111°, C2–Si4–C5 113°, Si4–C5–C6 113°, C5–C6–C7 120°, C5–C6–C8 120°, C7–C6–C8 60°, C6–C7–C8 60°, C6–C8–C7 60°

| atom | x (Å) | y (Å) | z (Å) |
| --- | --- | --- | --- |
| C1 | 0.418 | 2.004 | 0.819 |
| C2 | 1.237 | 0.728 | 0.617 |
| C3 | 2.715 | 0.988 | 0.914 |
| Si4 | 1.020 | 0.040 | -1.116 |
| C5 | -0.752 | -0.460 | -1.478 |
| C6 | -1.238 | -1.573 | -0.579 |
| C7 | -1.869 | -1.237 | 0.743 |
| C8 | -2.711 | -1.790 | -0.377 |
| H9 | 0.531 | 2.380 | 1.838 |
| H10 | 0.754 | 2.791 | 0.140 |
| H11 | -0.646 | 1.846 | 0.640 |
| H12 | 0.870 | -0.033 | 1.313 |
| H13 | 3.123 | 1.734 | 0.230 |
| H14 | 2.847 | 1.369 | 1.928 |
| H15 | 3.315 | 0.084 | 0.815 |
| H16 | 1.891 | -1.149 | -1.283 |
| H17 | 1.460 | 1.072 | -2.087 |
| H18 | -1.404 | 0.412 | -1.365 |
| H19 | -0.824 | -0.761 | -2.527 |
| H20 | -0.632 | -2.471 | -0.592 |
| H21 | -1.983 | -0.189 | 0.984 |
| H22 | -1.669 | -1.876 | 1.590 |
| H23 | -3.073 | -2.802 | -0.282 |
| H24 | -3.380 | -1.110 | -0.884 |